# Geometry (computed, isolated molecules, Å, at the energy minimum)

17
C7H7NO2
C -0.693 0.217 0.546
H -0.995 2.910 -1.473
H -2.042 1.888 0.536
H 2.374 0.313 -2.827
H -0.861 -2.306 1.419
C 0.895 0.296 -1.223
O -1.298 -0.288 1.637
C -1.203 1.418 0.046
N 0.426 1.440 -1.719
O 2.608 -1.306 -1.633
C 2.056 -0.280 -1.956
C -0.776 -1.505 2.153
H -1.379 -1.739 3.023
H 0.850 -1.287 0.202
C -0.615 1.979 -1.073
H 0.266 -1.387 2.447
C 0.387 -0.363 -0.106
SMILES: COc1ccnc(C=O)c1